## Enthalpies of isomers of C12H15BO3, computed (gas phase, 298.15 K, from a machine-learned potential, ±1.1 kJ/mol)

isomer	ΔH relative to the lowest isomer listed (kJ/mol)
C=C[C@H](OC/C=C\B(O)O)c1ccccc1	0
C=C[C@H](OC/C=C/B(O)O)c1ccccc1	8